Tautomeric equilibria (computed, isolated molecules, 298.15 K, ±2 kJ/mol)

| tautomer A | tautomer B | ΔH (A to B) (kJ/mol) | ΔG (A to B) (kJ/mol) | B at equilibrium (%) |
| --- | --- | --- | --- | --- |
| C=C(O)c1nc2ccc(Cl)cc2[nH]1 | CC(=O)c1nc2ccc(Cl)cc2[nH]1 | -44.7 | -48.1 | >99 |
| C=C(O)c1nc2cc(Cl)ccc2[nH]1 | CC(=O)c1nc2ccc(Cl)cc2[nH]1 | -45.3 | -48.6 | >99 |
| C=C(O)C1N=c2ccc(Cl)cc2=N1 | CC(=O)c1nc2ccc(Cl)cc2[nH]1 | -196.7 | -199.6 | >99 |
| CC(=O)c1nc2cc(Cl)ccc2[nH]1 | CC(=O)c1nc2ccc(Cl)cc2[nH]1 | -0.7 | -0.6 | 56 |
| COc1cc(N=C(C)O)ccn1 | COc1cc(NC(C)=O)ccn1 | -41.5 | -43.0 | >99 |
| C=C(O)Nc1ccnc(OC)c1 | COc1cc(NC(C)=O)ccn1 | -97.5 | -100.2 | >99 |
| COc1cc(=NC(C)=O)cc[nH]1 | COc1cc(NC(C)=O)ccn1 | -81.1 | -82.6 | >99 |
| C=C(O)N=c1cc[nH]c(OC)c1 | COc1cc(NC(C)=O)ccn1 | -157.3 | -160.9 | >99 |